Bond lengths and angles, computed (gas phase, atoms numbered as in the SMILES, hydrogens last)

C[C@H](Cc1cccc(C(F)F)c1C(=O)Oc1cnn[nH]1)C(C)(C)C

{"bond": "C1-C2", "length_angstrom": 1.528}
{"bond": "C2-C3", "length_angstrom": 1.540}
{"bond": "C3-C4", "length_angstrom": 1.509}
{"bond": "C4:C5", "length_angstrom": 1.396}
{"bond": "C5:C6", "length_angstrom": 1.386}
{"bond": "C6:C7", "length_angstrom": 1.390}
{"bond": "C7:C8", "length_angstrom": 1.387}
{"bond": "C8-C9", "length_angstrom": 1.508}
{"bond": "C9-F10", "length_angstrom": 1.364}
{"bond": "C9-F11", "length_angstrom": 1.354}
{"bond": "C8:C12", "length_angstrom": 1.403}
{"bond": "C12-C13", "length_angstrom": 1.488}
{"bond": "C13=O14", "length_angstrom": 1.204}
{"bond": "C13-O15", "length_angstrom": 1.355}
{"bond": "O15-C16", "length_angstrom": 1.362}
{"bond": "C16:C17", "length_angstrom": 1.368}
{"bond": "C17:N18", "length_angstrom": 1.359}
{"bond": "N18:N19", "length_angstrom": 1.302}
{"bond": "N19:N20", "length_angstrom": 1.345}
{"bond": "C2-C21", "length_angstrom": 1.553}
{"bond": "C21-C22", "length_angstrom": 1.530}
{"bond": "C21-C23", "length_angstrom": 1.529}
{"bond": "C21-C24", "length_angstrom": 1.530}
{"bond": "C12:C4", "length_angstrom": 1.402}
{"bond": "N20:C16", "length_angstrom": 1.347}

{"angle": "C1-C2-C3", "value_degrees": 109.9}
{"angle": "C1-C2-C21", "value_degrees": 113.2}
{"angle": "C3-C2-C21", "value_degrees": 112.5}
{"angle": "C2-C3-C4", "value_degrees": 114.0}
{"angle": "C3-C4-C5", "value_degrees": 119.1}
{"angle": "C3-C4-C12", "value_degrees": 123.2}
{"angle": "C5-C4-C12", "value_degrees": 117.6}
{"angle": "C4-C5-C6", "value_degrees": 121.7}
{"angle": "C5-C6-C7", "value_degrees": 120.1}
{"angle": "C6-C7-C8", "value_degrees": 119.6}
{"angle": "C7-C8-C9", "value_degrees": 119.8}
{"angle": "C7-C8-C12", "value_degrees": 120.0}
{"angle": "C9-C8-C12", "value_degrees": 120.1}
{"angle": "C8-C9-F10", "value_degrees": 109.6}

C[C@H](Cc1ccnnc1B(O)O)c1nnno1

{"bond": "C1-C2", "length_angstrom": 1.522}
{"bond": "C2-C3", "length_angstrom": 1.544}
{"bond": "C3-C4", "length_angstrom": 1.502}
{"bond": "C4:C5", "length_angstrom": 1.382}
{"bond": "C5:C6", "length_angstrom": 1.390}
{"bond": "C6:N7", "length_angstrom": 1.331}
{"bond": "N7:N8", "length_angstrom": 1.325}
{"bond": "N8:C9", "length_angstrom": 1.345}
{"bond": "C9-B10", "length_angstrom": 1.584}
{"bond": "B10-O11", "length_angstrom": 1.361}
{"bond": "B10-O12", "length_angstrom": 1.350}
{"bond": "C2-C13", "length_angstrom": 1.490}
{"bond": "C13:N14", "length_angstrom": 1.298}
{"bond": "N14:N15", "length_angstrom": 1.380}
{"bond": "N15:N16", "length_angstrom": 1.246}
{"bond": "N16:O17", "length_angstrom": 1.424}
{"bond": "C9:C4", "length_angstrom": 1.407}
{"bond": "O17:C13", "length_angstrom": 1.327}

{"angle": "C1-C2-C3", "value_degrees": 112.8}
{"angle": "C1-C2-C13", "value_degrees": 110.6}
{"angle": "C3-C2-C13", "value_degrees": 108.1}
{"angle": "C2-C3-C4", "value_degrees": 112.3}
{"angle": "C3-C4-C5", "value_degrees": 120.9}
{"angle": "C3-C4-C9", "value_degrees": 123.0}
{"angle": "C5-C4-C9", "value_degrees": 116.1}
{"angle": "C4-C5-C6", "value_degrees": 118.5}
{"angle": "C5-C6-N7", "value_degrees": 123.5}
{"angle": "C6-N7-N8", "value_degrees": 118.2}
{"angle": "N7-N8-C9", "value_degrees": 121.9}
{"angle": "N8-C9-B10", "value_degrees": 110.4}
{"angle": "N8-C9-C4", "value_degrees": 121.8}
{"angle": "B10-C9-C4", "value_degrees": 127.8}

C[C@H](Cc1cnccc1B(O)O)[C@@]1(OB(O)O)CCNC1

{"bond": "C1-C2", "length_angstrom": 1.525}
{"bond": "C2-C3", "length_angstrom": 1.538}
{"bond": "C3-C4", "length_angstrom": 1.505}
{"bond": "C4:C5", "length_angstrom": 1.398}
{"bond": "C5:N6", "length_angstrom": 1.332}
{"bond": "N6:C7", "length_angstrom": 1.335}
{"bond": "C7:C8", "length_angstrom": 1.387}
{"bond": "C8:C9", "length_angstrom": 1.401}
{"bond": "C9-B10", "length_angstrom": 1.575}
{"bond": "B10-O11", "length_angstrom": 1.366}
{"bond": "B10-O12", "length_angstrom": 1.358}
{"bond": "C2-C13", "length_angstrom": 1.534}
{"bond": "C13-O14", "length_angstrom": 1.422}
{"bond": "O14-B15", "length_angstrom": 1.384}
{"bond": "B15-O16", "length_angstrom": 1.350}
{"bond": "B15-O17", "length_angstrom": 1.368}
{"bond": "C13-C18", "length_angstrom": 1.553}
{"bond": "C18-C19", "length_angstrom": 1.529}
{"bond": "C19-N20", "length_angstrom": 1.465}
{"bond": "N20-C21", "length_angstrom": 1.464}
{"bond": "C9:C4", "length_angstrom": 1.403}
{"bond": "C21-C13", "length_angstrom": 1.541}

{"angle": "C1-C2-C3", "value_degrees": 110.7}
{"angle": "C1-C2-C13", "value_degrees": 111.5}
{"angle": "C3-C2-C13", "value_degrees": 110.8}
{"angle": "C2-C3-C4", "value_degrees": 112.4}
{"angle": "C3-C4-C5", "value_degrees": 118.2}
{"angle": "C3-C4-C9", "value_degrees": 124.0}
{"angle": "C5-C4-C9", "value_degrees": 117.8}
{"angle": "C4-C5-N6", "value_degrees": 125.4}
{"angle": "C5-N6-C7", "value_degrees": 116.5}
{"angle": "N6-C7-C8", "value_degrees": 123.0}
{"angle": "C7-C8-C9", "value_degrees": 120.6}
{"angle": "C8-C9-B10", "value_degrees": 118.1}
{"angle": "C8-C9-C4", "value_degrees": 116.8}
{"angle": "B10-C9-C4", "value_degrees": 125.2}

C[C@H](Cc1cnn(CC(=O)N[C@H]2CC[C@H]3CC[C@@H]32)n1)CC(F)F

{"bond": "C1-C2", "length_angstrom": 1.525}
{"bond": "C2-C3", "length_angstrom": 1.537}
{"bond": "C3-C4", "length_angstrom": 1.490}
{"bond": "C4:C5", "length_angstrom": 1.400}
{"bond": "C5:N6", "length_angstrom": 1.334}
{"bond": "N6:N7", "length_angstrom": 1.321}
{"bond": "N7-C8", "length_angstrom": 1.445}
{"bond": "C8-C9", "length_angstrom": 1.527}
{"bond": "C9=O10", "length_angstrom": 1.219}
{"bond": "C9-N11", "length_angstrom": 1.346}
{"bond": "N11-C12", "length_angstrom": 1.449}
{"bond": "C12-C13", "length_angstrom": 1.580}
{"bond": "C13-C14", "length_angstrom": 1.568}
{"bond": "C14-C15", "length_angstrom": 1.517}
{"bond": "C15-C16", "length_angstrom": 1.550}
{"bond": "C16-C17", "length_angstrom": 1.566}
{"bond": "C17-C18", "length_angstrom": 1.549}
{"bond": "N7:N19", "length_angstrom": 1.329}
{"bond": "C2-C20", "length_angstrom": 1.529}
{"bond": "C20-C21", "length_angstrom": 1.508}
{"bond": "C21-F22", "length_angstrom": 1.362}
{"bond": "C21-F23", "length_angstrom": 1.364}
{"bond": "N19:C4", "length_angstrom": 1.337}
{"bond": "C18-C12", "length_angstrom": 1.509}
{"bond": "C18-C15", "length_angstrom": 1.509}

{"angle": "C1-C2-C3", "value_degrees": 111.2}
{"angle": "C1-C2-C20", "value_degrees": 108.9}
{"angle": "C3-C2-C20", "value_degrees": 112.1}
{"angle": "C2-C3-C4", "value_degrees": 112.4}
{"angle": "C3-C4-C5", "value_degrees": 130.1}
{"angle": "C3-C4-N19", "value_degrees": 122.2}
{"angle": "C5-C4-N19", "value_degrees": 107.6}
{"angle": "C4-C5-N6", "value_degrees": 109.1}
{"angle": "C5-N6-N7", "value_degrees": 103.6}
{"angle": "N6-N7-C8", "value_degrees": 122.1}
{"angle": "N6-N7-N19", "value_degrees": 115.5}
{"angle": "C8-N7-N19", "value_degrees": 122.4}
{"angle": "N7-C8-C9", "value_degrees": 115.5}
{"angle": "C8-C9-O10", "value_degrees": 119.2}